**Electron affinities of radicals, computed (gas phase, 298.15 K, from a machine-learned potential, ±0.02 eV)**

{"radical": "[C]#CC1CCCOCC1", "anion": "[C-]#CC1CCCOCC1", "electron_affinity_ev": 2.975}